**Electron affinities of radicals, computed (isolated molecules, 298.15 K, machine-learned potential, ±2 kJ/mol)**

radical: anion; electron affinity (kJ/mol)
- COc1ccc2cc(C([O])=O)oc2c1: COc1ccc2cc(C(=O)[O-])oc2c1; 367.5